Calculated deprotonation enthalpies of C=CCN(C)C=CCO (gas phase, 298.15 K, machine-learned potential, ±0.02 eV)

| ion formed | atom | deprotonation enthalpy (eV) |
| --- | --- | --- |
| C=CCN(C)C=CC[O-] | O | 16.294 |